Calculated positions (Å) and forces (kJ/mol/Å, ±0.9), one bond to hydrogen stretched or pressed. Atoms in the order of the SMILES, hydrogens last

| molecule | bond | relaxed length (Å) | length (Å) | force on H, away from its neighbour (kJ/mol/Å) | energy above the relaxed shape (kJ/mol) |
| --- | --- | --- | --- | --- | --- |
| C#C/C=C/C=C\c1ccncc1 | C12–H21 | 1.080 | 1.404 | -462.4 | 100.7 |
| C=CC[C@H](CC1CC1)OC(C)=O | C11–H28 | 1.088 | 1.414 | -441.7 | 97.5 |
| CP(C)/C(C[S@](C)=O)=N/O | C5–H18 | 1.090 | 1.199 | -255.5 | 15.4 |
| C=C(C)/C(O)=C\C(=O)CC(N)=O | C6–H19 | 1.084 | 1.302 | -394.1 | 52.3 |
| CC[C@H](C)OOC | C1–H9 | 1.091 | 1.199 | -252.8 | 15.2 |
| CC(=O)NCC(=O)/N=C/c1ccc(F)cc1 | C15–H26 | 1.080 | 1.189 | -275.2 | 16.6 |
| CS/C(C)=C\C(F)(F)F | C4–H13 | 1.087 | 1.000 | 366.8 | 14.8 |

**C#C/C=C/C=C\c1ccncc1**

Positions:
C1 4.273 -0.175 2.269
C2 3.677 -0.332 1.230
C3 3.000 -0.516 -0.005
C4 1.663 -0.416 -0.137
C5 0.996 -0.629 -1.402
C6 -0.318 -0.465 -1.654
C7 -1.336 0.043 -0.725
C8 -2.614 -0.519 -0.720
C9 -3.571 -0.035 0.160
N10 -3.355 0.971 1.013
C11 -2.141 1.524 0.987
C12 -1.113 1.107 0.149
H13 4.789 -0.035 3.188
H14 3.611 -0.743 -0.872
H15 1.067 -0.193 0.738
H16 1.620 -0.994 -2.210
H17 -0.684 -0.754 -2.632
H18 -2.856 -1.337 -1.387
H19 -4.560 -0.473 0.183
H20 -1.981 2.349 1.669
H21 0.118 1.781 0.166

Forces:
C1 0.8 0.7 1.9
C2 0.6 -0.3 0.6
C3 3.1 -1.1 -2.6
C4 -0.3 -1.8 5.0
C5 0.9 0.1 -1.0
C6 -2.4 -1.4 -2.5
C7 37.2 10.5 -7.7
C8 -7.3 0.9 6.5
C9 -1.1 -0.5 -0.4
N10 4.1 -7.4 -8.2
C11 23.7 26.3 12.8
C12 347.4 192.9 5.2
H13 -1.3 -0.8 -2.6
H14 -0.6 0.8 1.2
H15 1.2 -2.1 -1.7
H16 -1.0 0.3 0.0
H17 0.2 -0.5 0.9
H18 2.8 2.4 0.8
H19 0.1 0.5 -0.3
H20 -0.6 -1.0 -0.9
H21 -407.3 -218.9 -7.1

**C=CC[C@H](CC1CC1)OC(C)=O**

Positions:
C1 -0.845 -3.230 -0.718
C2 0.170 -2.479 -0.291
C3 0.093 -1.562 0.890
C4 0.401 -0.109 0.558
C5 -0.463 0.480 -0.544
C6 -1.915 0.549 -0.157
C7 -2.362 1.654 0.761
C8 -2.760 1.668 -0.691
O9 1.788 -0.075 0.142
C10 2.432 1.091 0.330
C11 3.848 1.003 -0.158
O12 1.928 2.066 0.826
H13 -0.745 -3.880 -1.575
H14 -1.804 -3.214 -0.216
H15 1.117 -2.514 -0.816
H16 -0.903 -1.610 1.332
H17 0.804 -1.882 1.655
H18 0.306 0.500 1.455
H19 -0.104 1.491 -0.748
H20 -0.336 -0.110 -1.454
H21 -2.417 -0.403 -0.041
H22 -1.608 2.360 1.076
H23 -3.126 1.441 1.493
H24 -2.278 2.388 -1.334
H25 -3.791 1.459 -0.933
H26 3.853 0.777 -1.222
H27 4.351 1.945 0.025
H28 4.520 -0.048 0.508

Forces:
C1 1.6 1.5 0.7
C2 -3.8 -2.0 -1.0
C3 -0.9 0.1 -0.1
C4 0.2 2.7 -1.6
C5 1.9 0.7 0.2
C6 -3.3 0.5 0.1
C7 0.0 -1.5 -3.3
C8 -1.3 -0.3 1.9
O9 -2.1 2.8 -1.2
C10 8.3 -35.7 17.3
C11 168.1 -265.4 172.2
O12 6.2 6.6 -4.6
H13 0.4 0.0 0.1
H14 0.0 -0.3 0.1
H15 1.8 0.3 -0.3
H16 1.4 -0.2 -0.3
H17 0.1 -0.2 0.5
H18 -0.1 0.0 0.8
H19 -0.3 -0.7 -0.2
H20 -0.2 -0.1 -0.1
H21 0.7 0.5 -0.2
H22 0.4 0.8 1.2
H23 0.0 -0.1 0.5
H24 0.3 0.8 -0.5
H25 1.1 -0.2 0.3
H26 13.6 -23.5 9.9
H27 15.4 -15.0 15.4
H28 -210.0 328.2 -208.0

**CP(C)/C(C[S@](C)=O)=N/O**

Positions:
C1 -0.329 -2.541 -1.335
P2 -0.178 -1.846 0.351
C3 1.625 -1.512 0.386
C4 -0.849 -0.153 0.089
C5 -1.124 0.723 1.276
S6 0.204 1.847 1.828
C7 0.661 2.523 0.234
O8 1.348 1.023 2.284
N9 -1.223 0.144 -1.102
O10 -1.860 1.401 -1.173
H11 -1.377 -2.699 -1.583
H12 0.176 -3.507 -1.332
H13 0.121 -1.897 -2.088
H14 1.959 -1.032 -0.535
H15 2.135 -2.468 0.497
H16 1.868 -0.875 1.234
H17 -1.305 0.111 2.161
H18 -2.075 1.424 1.074
H19 1.000 1.718 -0.415
H20 -0.197 3.031 -0.201
H21 1.470 3.221 0.429
H22 -2.135 1.428 -2.093

Forces:
C1 -0.3 0.4 1.7
P2 0.1 -2.5 1.9
C3 -0.4 2.8 0.1
C4 -8.1 8.7 2.2
C5 -180.1 134.2 -36.3
S6 -8.1 5.2 -1.7
C7 -0.5 2.0 1.0
O8 0.0 -2.1 -0.9
N9 -0.2 1.5 -3.4
O10 0.6 -0.1 -4.2
H11 -0.7 -0.1 -0.5
H12 -0.1 -0.5 0.1
H13 0.8 0.8 -0.9
H14 -0.3 -0.5 0.1
H15 1.1 -0.8 -0.3
H16 -0.5 -0.6 -0.5
H17 -6.5 4.2 -1.8
H18 202.1 -149.9 44.1
H19 0.5 -1.1 -1.3
H20 0.5 -0.1 0.3
H21 0.0 -0.9 -0.2
H22 0.1 -0.5 0.5

**C=C(C)/C(O)=C\C(=O)CC(N)=O**

Positions:
C1 0.730 -1.263 0.904
C2 0.621 -0.054 1.464
C3 0.011 0.179 2.815
C4 1.157 1.122 0.760
O5 1.957 1.863 1.568
C6 0.961 1.455 -0.534
C7 0.057 0.827 -1.500
O8 0.315 0.898 -2.695
C9 -1.253 0.196 -1.062
C10 -1.423 -1.269 -1.448
N11 -1.024 -1.582 -2.700
O12 -1.917 -2.070 -0.676
H13 1.215 -1.396 -0.053
H14 0.332 -2.141 1.391
H15 -0.829 0.873 2.744
H16 0.738 0.622 3.493
H17 -0.345 -0.757 3.237
H18 2.246 2.647 1.093
H19 1.680 2.412 -1.045
H20 -1.426 0.271 0.004
H21 -2.030 0.757 -1.587
H22 -0.556 -0.893 -3.263
H23 -1.098 -2.537 -2.997

Forces:
C1 0.0 4.2 -0.1
C2 -2.4 -7.6 -3.7
C3 -1.4 0.9 0.4
C4 21.8 26.7 -6.3
O5 -2.9 -5.5 6.4
C6 186.6 255.1 -134.4
C7 19.1 19.8 -13.0
O8 -4.4 -4.0 -3.0
C9 -1.1 1.8 4.9
C10 -0.4 -2.3 0.0
N11 -0.6 -0.8 1.4
O12 1.1 1.1 -0.4
H13 0.4 0.2 -0.3
H14 -0.3 -0.9 1.4
H15 0.0 -0.5 0.0
H16 0.9 0.2 0.6
H17 0.2 0.6 -1.1
H18 -0.8 0.3 -5.5
H19 -217.1 -290.2 154.7
H20 -1.0 0.0 -1.6
H21 1.8 -0.1 0.8
H22 0.8 1.2 -1.0
H23 -0.2 -0.2 -0.1

**CC[C@H](C)OOC**

Positions:
C1 0.527 2.031 -1.521
C2 0.601 1.566 -0.075
C3 -0.350 0.426 0.247
C4 -0.357 0.069 1.720
O5 0.106 -0.667 -0.548
O6 -0.943 -1.675 -0.488
C7 -0.270 -2.882 -0.206
H8 1.206 2.865 -1.694
H9 -0.582 2.396 -1.793
H10 0.791 1.226 -2.203
H11 1.615 1.245 0.173
H12 0.360 2.390 0.600
H13 -1.360 0.682 -0.087
H14 -0.997 -0.791 1.902
H15 0.655 -0.161 2.054
H16 -0.734 0.906 2.307
H17 -1.048 -3.645 -0.218
H18 0.473 -3.102 -0.971
H19 0.206 -2.847 0.775

Forces:
C1 -207.6 68.2 -48.7
C2 -12.4 5.0 0.3
C3 2.4 -2.2 1.2
C4 1.4 -0.1 -1.9
O5 -1.5 -0.2 1.0
O6 2.1 0.8 -1.0
C7 -3.0 -0.6 1.8
H8 -8.8 2.9 -2.4
H9 234.1 -77.3 56.1
H10 -9.8 2.9 -1.6
H11 1.9 -0.6 -2.6
H12 0.7 -1.5 -1.2
H13 -0.5 1.6 -0.4
H14 0.7 0.1 0.0
H15 -1.1 -0.3 0.0
H16 -0.8 1.0 1.1
H17 1.6 0.7 0.2
H18 0.9 -0.1 -0.9
H19 -0.1 -0.3 -0.9

**CC(=O)NCC(=O)/N=C/c1ccc(F)cc1**

Positions:
C1 -4.776 -1.652 -2.859
C2 -3.275 -1.559 -2.749
O3 -2.525 -2.107 -3.538
N4 -2.803 -0.813 -1.719
C5 -1.395 -0.612 -1.544
C6 -1.150 0.236 -0.327
O7 -2.044 0.718 0.333
N8 0.219 0.453 -0.079
C9 0.562 0.474 1.153
C10 1.931 0.744 1.581
C11 2.225 0.755 2.945
C12 3.513 1.022 3.390
C13 4.489 1.271 2.444
F14 5.735 1.529 2.859
C15 4.232 1.267 1.079
C16 2.944 1.001 0.651
H17 -5.291 -1.237 -1.996
H18 -5.049 -2.696 -2.981
H19 -5.090 -1.117 -3.752
H20 -3.416 -0.335 -1.081
H21 -0.864 -1.560 -1.430
H22 -0.942 -0.118 -2.406
H23 -0.173 0.286 1.940
H24 1.440 0.558 3.663
H25 3.765 1.038 4.439
H26 5.115 1.489 0.315
H27 2.702 0.986 -0.401

Forces:
C1 -0.5 2.6 1.6
C2 -0.5 2.2 1.8
O3 1.7 -1.4 -1.3
N4 -1.9 0.1 -0.5
C5 1.2 2.1 -0.4
C6 -3.7 0.5 1.2
O7 3.0 -1.5 -1.6
N8 -0.3 -0.4 0.2
C9 2.3 1.1 0.8
C10 -2.4 -1.0 4.8
C11 1.2 1.0 0.1
C12 -4.8 -1.1 -1.1
C13 15.1 3.9 -6.1
F14 -2.0 -0.5 0.3
C15 189.1 47.3 -165.3
C16 4.8 1.8 -11.1
H17 0.1 -0.2 -0.1
H18 -0.7 -2.1 -0.2
H19 0.3 -0.3 -0.6
H20 0.0 -0.7 -0.5
H21 0.6 -1.5 -0.3
H22 -0.1 -0.2 0.3
H23 0.3 0.3 -0.7
H24 -0.5 -0.4 -0.1
H25 0.6 -0.1 -0.1
H26 -203.0 -51.2 178.7
H27 0.0 -0.3 0.6

**CS/C(C)=C\C(F)(F)F**

Positions:
C1 -0.400 2.453 0.218
S2 -0.626 1.017 -0.848
C3 0.295 -0.221 -0.006
C4 1.440 0.207 0.863
C5 0.035 -1.523 -0.186
C6 -1.088 -2.075 -0.998
F7 -0.959 -3.403 -1.118
F8 -2.289 -1.850 -0.448
F9 -1.135 -1.572 -2.239
H10 0.640 2.764 0.269
H11 -0.795 2.273 1.215
H12 -0.980 3.244 -0.252
H13 1.933 -0.596 1.198
H14 2.131 0.838 0.305
H15 1.089 0.777 1.722
H16 0.666 -2.268 0.276

Forces:
C1 -1.3 0.0 1.2
S2 0.4 -1.8 1.0
C3 -4.9 9.1 -4.7
C4 -170.6 278.4 -115.4
C5 3.4 1.2 1.7
C6 -1.6 -1.6 1.7
F7 0.7 -0.8 -0.6
F8 1.1 0.7 -0.1
F9 -0.7 0.8 -1.6
H10 -0.3 -0.4 0.1
H11 0.9 0.5 -1.9
H12 0.2 -0.2 0.2
H13 179.6 -295.5 122.4
H14 -3.7 5.0 -1.6
H15 -2.5 5.4 -2.8
H16 -0.8 -0.6 0.4